Enthalpies of isomers, computed (gas phase, 298.15 K)

C10H12N6O2S (±3 kJ/mol)

isomer: ΔH relative to the lowest isomer listed (kJ/mol)
OCc1nc(Cc2cncnc2SC/C=N\O)n[nH]1: 73
CNc1cc(SC)c(OC(=O)c2nnn[nH]2)cc1N: 7
CSc1ccc(NC(=O)c2nnno2)c(C(N)N)c1: 46
O=S(=O)(Nc1nnn[nH]1)[C@@H]1CCc2cnccc2C1: 0

C10H16O4 (±1 kJ/mol)

COC(=O)CC(=O)/C=C(/O)C(C)(C)C: 60
COC(=O)CC(=O)/C=C(\O)C(C)(C)C: 0

C17H29N3O2S2 (±1.4 kJ/mol)

CS[C@@H]1C[C@@H]2CCCC[C@@H](CCc3ncc[nH]3)[C@@H]2[C@@H](S(N)(=O)=O)C1: 4
CS[C@@H]1C[C@@H]2CCCC[C@@H](CCc3ncc[nH]3)[C@@H]2[C@H](S(N)(=O)=O)C1: 9
CS[C@@H]1C[C@@H]2CCCC[C@@H](CCc3ncc[nH]3)[C@H]2[C@H](S(N)(=O)=O)C1: 0
CS[C@@H]1C[C@@H]2CCCC[C@H](CCc3ncc[nH]3)[C@@H]2[C@@H](S(N)(=O)=O)C1: 14

C10H11FO (±2 kJ/mol)

CO/C=C/Cc1ccc(F)cc1: 110
O/C(=C\c1ccccc1)CCF: 48
CC(=O)CCc1cccc(F)c1: 0
FC[C@@H]1O[C@H]1Cc1ccccc1: 126
C/C(=C/CO)c1ccc(F)cc1: 73
Cc1ccc(/C=C/[C@@H](O)F)cc1: 29
CCCC(=O)c1cccc(F)c1: 2
FC/C=C/[C@@H]1C[C@H]1c1ccco1: 214
FCOc1cccc(C2CC2)c1: 114
COc1cccc(/C=C/CF)c1: 106
CO[C@@H]1C[C@@H]1c1ccc(F)cc1: 148
O=C(CF)CCc1ccccc1: 26